**Computed heats of reaction (isolated molecules, 298.15 K, machine-learned potential, ±0.8 kcal/mol)**

reaction: ΔH (kcal/mol), Gibbs energy of reaction (kcal/mol)
- c1nnc2c(n1)CCCNCC2 + chlorine (ClCl) ⇌ ClC1CNCCc2nncnc2C1 + hydrogen chloride (Cl): -31.2, -30.6
- c1nnc2c(n1)CCCNCC2 + nitric acid (O[N+](=O)[O-]) ⇌ O=[N+]([O-])c1nnc2c(n1)CCCNCC2 + water (O): -23.1, -21.8